Geometry of Nc1cnc(/C=N/[C@H]2C[C@@H](C(F)(F)F)N2)cn1, C9H10F3N5, computed (gas phase, Å, at the energy minimum):

27
Nc1cnc(/C=N/[C@H]2C[C@@H](C(F)(F)F)N2)cn1 C9H10F3N5
N 0.1917 -2.7994 -4.9355
C 0.2680 -2.0042 -3.8194
C 1.2863 -2.1770 -2.8639
N 1.3393 -1.4503 -1.7633
C 0.3706 -0.5357 -1.5869
C 0.4374 0.2549 -0.3536
N -0.4254 1.1540 -0.0940
C -0.3038 1.8712 1.1424
C -1.3857 1.5631 2.1968
C -0.2330 1.5506 3.2140
C -0.1727 0.3858 4.1690
F 0.9897 0.3662 4.8326
F -1.1540 0.4802 5.0785
F -0.3054 -0.7898 3.5589
N 0.7327 1.4580 2.1150
C -0.6321 -0.3689 -2.5365
N -0.6898 -1.0925 -3.6536
H 1.0441 -3.2209 -5.2571
H -0.4078 -2.4419 -5.6592
H 2.0595 -2.9216 -3.0093
H 1.2586 0.0142 0.3217
H -0.2617 2.9356 0.8998
H -2.1651 2.3019 2.3427
H -1.8154 0.5775 2.0421
H -0.1702 2.4610 3.8129
H 1.5454 2.0529 2.1893
H -1.4011 0.3750 -2.3831

Rotational constants (GHz): 1.294, 0.168, 0.160